# Computed heats of reaction (gas phase, 298.15 K, ±0.7 kcal/mol)

{"reaction": "CCN1CC(C(C)C)CC1=O + C -> CC + CC(C)C1CC(=O)N(C)C1", "type": "exchange of groups with methane", "heat_of_reaction_kcal_per_mol": 4.3, "delta_g_kcal_per_mol": 3.3}